## Dissociation curves (computed, gas phase, molecules kept rigid in the shapes that they have in contact, zero with the same shapes far apart, ±0.4 kJ/mol)

### methanethiol, CS and ethylene glycol, OCCO, S···H

distance (Å)  energy (kJ/mol)
2.03          -10.0
2.23          -21.2
2.43          -23.6
2.63          -22.3
2.83          -19.4
3.13          -14.9
3.43          -11.1
3.93          -6.7
4.43          -4.3
5.43          -1.9
6.43          -0.9
8.43          -0.3

### formamide, NC=O and chloromethane, CCl, C···Cl

distance (Å)  energy (kJ/mol)
3.30          -7.2
3.50          -15.5
3.70          -17.3
3.90          -16.3
4.10          -14.3
4.40          -11.2
4.70          -8.5
5.20          -5.5
5.70          -3.7
6.70          -1.9
7.70          -1.1
9.70          -0.5